A relaxed molecule: calculated positions (nm); atoms in the order of the SMILES, hydrogens last

C=CCC(=O)CCC(=O)Oc1ccccc1:

atom x y z
C1 -0.1914 0.0075 0.5247
C2 -0.1531 -0.0183 0.3998
C3 -0.1793 0.0732 0.2848
C4 -0.0567 0.1029 0.2013
O5 0.0450 0.0378 0.2094
C6 -0.0691 0.2187 0.1044
C7 0.0369 0.2129 -0.0035
C8 0.0202 0.0887 -0.0868
O9 -0.0771 0.0184 -0.0878
O10 0.1301 0.0673 -0.1632
C11 0.1312 -0.0489 -0.2407
C12 0.1413 -0.1726 -0.1792
C13 0.1492 -0.2862 -0.2588
C14 0.1473 -0.2751 -0.3976
C15 0.1374 -0.1500 -0.4571
C16 0.1292 -0.0355 -0.3784
H17 -0.1711 -0.0616 0.6052
H18 -0.2443 0.0987 0.5497
H19 -0.0992 -0.1093 0.3773
H20 -0.2510 0.0285 0.2151
H21 -0.2239 0.1672 0.3182
H22 -0.1693 0.2182 0.0615
H23 -0.0598 0.3110 0.1624
H24 0.0304 0.2991 -0.0700
H25 0.1370 0.2119 0.0391
H26 0.1424 -0.1790 -0.0715
H27 0.1568 -0.3834 -0.2122
H28 0.1536 -0.3639 -0.4589
H29 0.1361 -0.1411 -0.5648
H30 0.1214 0.0629 -0.4223